Reaction thermochemistry (computed, gas phase, 298.15 K, ±1.9 kJ/mol)

reaction: type, heat of reaction (kJ/mol)
N#CC=CS + C (methane) ⇌ C=CS + CC#N (acetonitrile): exchange of groups with methane, 21.9
N#CC=CS + Cl (hydrogen chloride) ⇌ N#CCC(S)Cl: addition of hydrogen chloride to the C=C bond, -34.1
CC#CCOC + C (methane) ⇌ C#CC (propyne) + CCOC: exchange of groups with methane, 12.5
CC#CCOC + ClCl (chlorine) ⇌ CC#CCOCCl + Cl (hydrogen chloride): chlorination of a saturated carbon, -136.9